## Electron affinities of radicals (calculated, gas phase, 298.15 K, ±0.02 eV)

radical: anion, electron affinity (eV)
- [O]B(O)C1CCC1F: [O-]B(O)C1CCC1F, 3.219
- [O]B(O)C1CCC1CO: [O-]B(O)C1CCC1CO, 3.581
- [O]CC1CCC1c1cccs1: [O-]CC1CCC1c1cccs1, 2.114